Calculated positions (nm), relaxed molecules. Atoms in the order of the SMILES, hydrogens last

CN(C)CC(=O)/N=C/CCO:

atom  x (nm)   y (nm)   z (nm)
C1    -0.1297  0.0720   -0.2334
N2    -0.0552  -0.0018  -0.1325
C3    0.0774   -0.0351  -0.1822
C4    -0.1263  -0.1220  -0.0927
C5    -0.0729  -0.1792  0.0373
O6    -0.0721  -0.2970  0.0634
N7    -0.0348  -0.0775  0.1261
C8    0.0844   -0.0747  0.1697
C9    0.1320   0.0418   0.2508
C10   0.0488   0.1660   0.2214
O11   0.0526   0.2000   0.0842
H12   -0.0750  0.1625   -0.2592
H13   -0.1450  0.0133   -0.3251
H14   -0.2268  0.1006   -0.1936
H15   0.0730   -0.0977  -0.2724
H16   0.1335   -0.0892  -0.1061
H17   0.1315   0.0564   -0.2054
H18   -0.1239  -0.2011  -0.1687
H19   -0.2307  -0.0963  -0.0739
H20   0.1558   -0.1532  0.1432
H21   0.1279   0.0167   0.3573
H22   0.2366   0.0604   0.2262
H23   0.0899   0.2510   0.2757
H24   -0.0539  0.1505   0.2549
H25   0.0023   0.1333   0.0349

N7=C8 E: C5 and C9 on opposite sides

C#CCCC(=N)OCS(C)(=O)=O:

atom  x (nm)   y (nm)   z (nm)
C1    0.2567   -0.0550  -0.1639
C2    0.1621   0.0163   -0.1860
C3    0.0484   0.1053   -0.2084
C4    0.0306   0.2054   -0.0931
C5    -0.0046  0.1346   0.0342
N6    0.0654   0.1163   0.1379
O7    -0.1302  0.0838   0.0238
C8    -0.1771  0.0041   0.1299
S9    -0.1584  -0.1714  0.0960
C10   0.0144   -0.2033  0.1086
O11   -0.2254  -0.2368  0.2047
O12   -0.1987  -0.1949  -0.0393
H13   0.3398   -0.1188  -0.1466
H14   0.0636   0.1602   -0.3013
H15   -0.0426  0.0463   -0.2196
H16   -0.0500  0.2741   -0.1182
H17   0.1221   0.2624   -0.0784
H18   0.1559   0.1606   0.1273
H19   -0.1276  0.0272   0.2239
H20   -0.2848  0.0174   0.1370
H21   0.0242   -0.3107  0.0941
H22   0.0671   -0.1492  0.0305
H23   0.0490   -0.1738  0.2072